## Computed geometry of CC(=O)/C=N/CC=O, C5H7NO2 (isolated molecules, Å, at the energy minimum)

Rotational constants (GHz): 6.183, 0.803, 0.755

15
CC(=O)/C=N/CC=O
H 2.5030 0.2160 -0.6096
C -2.0280 -1.7576 -0.5403
O -3.2128 -1.9620 -0.4729
C 0.0512 0.6832 0.7264
H 2.7728 1.9308 -1.0351
O 1.3003 2.6444 0.8927
C -1.2076 -1.2654 0.6313
H -1.4592 -1.9338 -1.4683
H -0.7695 -2.1557 1.0933
C 2.0269 1.1663 -0.8452
N -0.1192 -0.4380 0.1565
H -1.8624 -0.7791 1.3588
C 1.1571 1.5973 0.2970
H -0.5690 1.0550 1.5465
H 1.4164 0.9985 -1.7311